# Reaction enthalpies from bond strengths, calculated (isolated molecules, 298.15 K, bond dissociation enthalpies in kcal/mol, machine-learned potential, ±0.5 kcal/mol)

FC(F)(F)OCCCl + Br -> FC(F)(F)OC(Br)CCl + [H][H]; broken C-H in FC(F)(F)OCCCl 97.5, Br-H in Br 87.2; formed C-Br in FC(F)(F)OC(Br)CCl 65.9, H-H in [H][H] 104.1; ΔH 184.7 - 170.0 = 14.7 kcal/mol

FCCC(Cl)CF + S -> FCS + CC(Cl)CF; broken C-C in FCCC(Cl)CF 93.1, S-H in S 90.9; formed C-S in FCS 75.8, C-H in CC(Cl)CF 103.0; ΔH 184.0 - 178.8 = 5.2 kcal/mol

Fc1ccc(CCCl)cc1 + C -> CCCc1ccc(F)cc1 + Cl; broken C-Cl in Fc1ccc(CCCl)cc1 85.3, C-H in C 104.7; formed C-C in CCCc1ccc(F)cc1 90.0, Cl-H in Cl 103.0; ΔH 190.0 - 193.0 = -3.0 kcal/mol

N#CCC(Cl)C#N + Cl -> N#CC(Cl)CCl + C#N; broken C-C in N#CCC(Cl)C#N 116.6, Cl-H in Cl 103.0; formed C-Cl in N#CC(Cl)CCl 82.5, C-H in C#N 126.3; ΔH 219.6 - 208.8 = 10.8 kcal/mol

N#CCC(Cl)CC(F)F + F -> FF + N#CCC(Cl)CCF; broken F-C in N#CCC(Cl)CC(F)F 120.8, F-H in F 136.3; formed F-F in FF 38.3, C-H in N#CCC(Cl)CCF 100.3; ΔH 257.1 - 138.6 = 118.5 kcal/mol

N#CCC(Cl)CO + ClCl -> Cl + N#CC(Cl)C(Cl)CO; broken H-C in N#CCC(Cl)CO 94.0, Cl-Cl in ClCl 57.8; formed H-Cl in Cl 103.0, C-Cl in N#CC(Cl)C(Cl)CO 71.1; ΔH 151.8 - 174.1 = -22.3 kcal/mol

N#CCCC(Cl)c1cccs1 + F -> Fc1cccs1 + N#CCCCCl; broken C-C in N#CCCC(Cl)c1cccs1 105.9, F-H in F 136.3; formed C-F in Fc1cccs1 124.1, C-H in N#CCCCCl 98.2; ΔH 242.2 - 222.3 = 19.9 kcal/mol